## Conformers (computed, gas phase, atoms numbered as in the SMILES, hydrogens last, machine-learned potential, ±0.004 eV)

### C#Cc1cc(OCC)[nH]c1S(C)(=O)=O

conformer,shape,ΔE (eV)
1,C4-C5-O6-C7 0°; C5-O6-C7-C8 178°; N9-C10-S11-C12 -113°,0.000
2,C4-C5-O6-C7 4°; C5-O6-C7-C8 78°; N9-C10-S11-C12 -114°,0.036
3,C4-C5-O6-C7 3°; C5-O6-C7-C8 79°; N9-C10-S11-C12 112°,0.038
4,C4-C5-O6-C7 -175°; C5-O6-C7-C8 178°; N9-C10-S11-C12 113°,0.120

### C#Cc1cc(OCC)c(C(F)(F)C(N)=O)c([Si](C)(C)C)c1C#N

conformer,shape,ΔE (eV)
1,C4-C5-O6-C7 -6°; C5-O6-C7-C8 -176°; C5-C9-C10-F11 176°; C9-C10-C13-N14 145°; C10-C13-N14-H31 -12°,0.000
2,C4-C5-O6-C7 0°; C5-O6-C7-C8 81°; C5-C9-C10-F11 58°; C9-C10-C13-N14 145°; C10-C13-N14-H31 -11°,0.057
3,C4-C5-O6-C7 12°; C5-O6-C7-C8 175°; C5-C9-C10-F11 157°; C9-C10-C13-N14 50°; C10-C13-N14-H31 165°,0.062
4,C4-C5-O6-C7 -69°; C5-O6-C7-C8 -180°; C5-C9-C10-F11 162°; C9-C10-C13-N14 -142°; C10-C13-N14-H31 9°,0.132

### C#Cc1cc(Oc2cnccc2OC)cs1

conformer,shape,ΔE (eV)
1,C4-C5-O6-C7 168°; C5-O6-C7-C8 109°; C11-C12-O13-C14 -1°,0.000
2,C4-C5-O6-C7 -21°; C5-O6-C7-C8 120°; C11-C12-O13-C14 -3°,0.030
3,C4-C5-O6-C7 180°; C5-O6-C7-C8 97°; C11-C12-O13-C14 155°,0.080
4,C4-C5-O6-C7 -176°; C5-O6-C7-C8 87°; C11-C12-O13-C14 172°,0.085

### C#Cc1cc(P(C)C)cc2ccccc12

conformer,shape,ΔE (eV)
1,C4-C5-P6-C7 51°,0.000
2,C4-C5-P6-C7 -130°,0.038
3,C4-C5-P6-C7 -31°,0.043

### C#Cc1cc(P(C)C)ncc1CCO

conformer,shape,ΔE (eV)
1,C4-C5-P6-C7 -132°; C10-C11-C12-C13 96°; C11-C12-C13-O14 -64°; C12-C13-O14-H28 67°,0.000
2,C4-C5-P6-C7 128°; C10-C11-C12-C13 -96°; C11-C12-C13-O14 64°; C12-C13-O14-H28 -65°,0.012
3,C4-C5-P6-C7 -134°; C10-C11-C12-C13 88°; C11-C12-C13-O14 55°; C12-C13-O14-H28 47°,0.032
4,C4-C5-P6-C7 -130°; C10-C11-C12-C13 96°; C11-C12-C13-O14 179°; C12-C13-O14-H28 -179°,0.034
5,C4-C5-P6-C7 -29°; C10-C11-C12-C13 96°; C11-C12-C13-O14 180°; C12-C13-O14-H28 178°,0.050

### C#Cc1cc(S(C)(=O)=O)cc2c1S[C@@H](C#C)CC2

conformer,shape,ΔE (eV)
1,C4-C5-S6-C7 -88°,0.000
2,C4-C5-S6-C7 86°,0.007
3,C4-C5-S6-C7 87°,0.022